# Computed conformers (isolated molecules, atoms numbered as in the SMILES, hydrogens last, machine-learned potential, ±0.4 kJ/mol)

## CC(C)(C(F)F)n1ccnc1NCc1cccnc1

conformer: shape | ΔE (kJ/mol)
1: C1-C2-C4-F5 -58°; C1-C2-N7-C8 4°; N10-C11-N12-C13 47°; C11-N12-C13-C14 69°; N12-C13-C14-C15 -88° | 0.00
2: C1-C2-C4-F5 -175°; C1-C2-N7-C8 -13°; N10-C11-N12-C13 -5°; C11-N12-C13-C14 179°; N12-C13-C14-C15 -62° | 1.33
3: C1-C2-C4-F5 -177°; C1-C2-N7-C8 124°; N10-C11-N12-C13 38°; C11-N12-C13-C14 73°; N12-C13-C14-C15 80° | 1.44
4: C1-C2-C4-F5 -175°; C1-C2-N7-C8 -12°; N10-C11-N12-C13 -4°; C11-N12-C13-C14 180°; N12-C13-C14-C15 115° | 2.16
5: C1-C2-C4-F5 -64°; C1-C2-N7-C8 -12°; N10-C11-N12-C13 2°; C11-N12-C13-C14 86°; N12-C13-C14-C15 -80° | 2.33

## CC(C)(C(N)=O)[C@@H]1C[C@@H]2OCCN[C@H](N)[C@@H]2S1

1: C1-C2-C4-N5 172°; C2-C4-N5-H24 -173°; C1-C2-C7-C8 -76°; N13-C14-N15-H36 55° | 0.00
2: C1-C2-C4-N5 147°; C2-C4-N5-H24 167°; C1-C2-C7-C8 -64°; N13-C14-N15-H36 64° | 5.65
3: C1-C2-C4-N5 -113°; C2-C4-N5-H24 -174°; C1-C2-C7-C8 -59°; N13-C14-N15-H36 -76° | 6.37
4: C1-C2-C4-N5 155°; C2-C4-N5-H24 -176°; C1-C2-C7-C8 57°; N13-C14-N15-H36 -75° | 6.87
5: C1-C2-C4-N5 8°; C2-C4-N5-H24 -3°; C1-C2-C7-C8 59°; N13-C14-N15-H36 -60° | 7.17

## CC(C)(C(N)=O)c1cccc(S(=O)(=O)c2cc[nH]n2)c1

1: C1-C2-C4-N5 74°; C2-C4-N5-H27 177°; C1-C2-C7-C8 -175°; C10-C11-S12-O13 149°; C11-S12-C15-C16 112° | 0.00
2: C1-C2-C4-N5 -92°; C2-C4-N5-H27 -176°; C1-C2-C7-C8 -5°; C10-C11-S12-O13 144°; C11-S12-C15-C16 111° | 1.69
3: C1-C2-C4-N5 86°; C2-C4-N5-H27 177°; C1-C2-C7-C8 7°; C10-C11-S12-O13 -157°; C11-S12-C15-C16 111° | 2.10

## CC(C)([C@@H](O)[C@@H]1CC[C@@H]2CCC[C@@H]2C1)[C@@]1(Br)CCOC1

1: C1-C2-C4-O5 -55°; C2-C4-O5-H28 78°; C2-C4-C6-C7 -141°; C1-C2-C15-Br16 -177°; C4 on C6 equatorial; C10 on C9 axial; C12 on C13 equatorial | 0.00
2: C1-C2-C4-O5 -169°; C2-C4-O5-H28 -165°; C2-C4-C6-C7 -69°; C1-C2-C15-Br16 -60° | 3.33
3: C1-C2-C4-O5 -77°; C2-C4-O5-H28 179°; C2-C4-C6-C7 -92°; C1-C2-C15-Br16 -72°; C4 on C6 equatorial; C10 on C9 axial; C12 on C13 equatorial | 3.76
4: C1-C2-C4-O5 -54°; C2-C4-O5-H28 84°; C2-C4-C6-C7 -68°; C1-C2-C15-Br16 -169° | 8.28
5: C1-C2-C4-O5 169°; C2-C4-O5-H28 -71°; C2-C4-C6-C7 -99°; C1-C2-C15-Br16 51°; C4 on C6 equatorial; C10 on C9 axial; C12 on C13 equatorial | 9.76

## CC(C)([C@@H](O)[C@@H]1CC[C@H]2CCC[C@@H]2C1)[C@@]1(Br)CCOC1

1: C1-C2-C4-O5 -42°; C2-C4-O5-H28 74°; C2-C4-C6-C7 -68°; C1-C2-C15-Br16 -172°; C4 on C6 equatorial; C10 on C9 equatorial; C12 on C13 equatorial | 0.00
2: C1-C2-C4-O5 -159°; C2-C4-O5-H28 65°; C2-C4-C6-C7 -69°; C1-C2-C15-Br16 69°; C4 on C6 equatorial; C10 on C9 equatorial; C12 on C13 equatorial | 1.49
3: C1-C2-C4-O5 -49°; C2-C4-O5-H28 80°; C2-C4-C6-C7 -69°; C1-C2-C15-Br16 -171°; C4 on C6 equatorial; C10 on C9 equatorial; C12 on C13 equatorial | 2.35
4: C1-C2-C4-O5 -55°; C2-C4-O5-H28 78°; C2-C4-C6-C7 -139°; C1-C2-C15-Br16 -177°; C4 on C6 equatorial; C10 on C9 equatorial; C12 on C13 equatorial | 5.50
5: C1-C2-C4-O5 35°; C2-C4-O5-H28 67°; C2-C4-C6-C7 -176°; C1-C2-C15-Br16 -73°; C4 on C6 equatorial; C10 on C9 equatorial; C12 on C13 equatorial | 8.28

## CC(C)([C@@H](O)[C@@H]1CC[C@H]2CCC[C@@H]2C1)[C@]1(Br)CCOC1

1: C1-C2-C4-O5 -29°; C2-C4-O5-H28 -65°; C2-C4-C6-C7 -71°; C1-C2-C15-Br16 69°; C4 on C6 equatorial; C10 on C9 equatorial; C12 on C13 equatorial | 0.00
2: C1-C2-C4-O5 -45°; C2-C4-O5-H28 -162°; C2-C4-C6-C7 -67°; C1-C2-C15-Br16 -172°; C4 on C6 equatorial; C10 on C9 equatorial; C12 on C13 equatorial | 0.33
3: C1-C2-C4-O5 -59°; C2-C4-O5-H28 -171°; C2-C4-C6-C7 -138°; C1-C2-C15-Br16 171°; C4 on C6 equatorial; C10 on C9 equatorial; C12 on C13 equatorial | 0.39
4: C1-C2-C4-O5 158°; C2-C4-O5-H28 62°; C2-C4-C6-C7 -105°; C1-C2-C15-Br16 174°; C4 on C6 equatorial; C10 on C9 equatorial; C12 on C13 equatorial | 4.57
5: C1-C2-C4-O5 -77°; C2-C4-O5-H28 178°; C2-C4-C6-C7 -92°; C1-C2-C15-Br16 -72°; C4 on C6 equatorial; C10 on C9 equatorial; C12 on C13 equatorial | 6.80